Calculated electron affinities of radicals (gas phase, 298.15 K, ±2 kJ/mol)

| radical | anion | electron affinity (kJ/mol) |
| --- | --- | --- |
| CC(C)c1c[nH]c(C[NH])n1 | CC(C)c1c[nH]c(C[NH-])n1 | 136.5 |
| CC(C)c1c[nH]c([NH])n1 | CC(C)c1c[nH]c([NH-])n1 | 143.7 |
| CC(C)C1=C[N]C(N)=N1 | CC(C)c1c[n-]c(N)n1 | 180.8 |
| CC(C)c1c[nH]c(C[O])n1 | CC(C)c1c[nH]c(C[O-])n1 | 242.4 |
| [CH2]S(=O)(=O)c1nc(C(C)C)c[nH]1 | [CH2-]S(=O)(=O)c1nc(C(C)C)c[nH]1 | 246.4 |
| CC(C)C1=C[N]C(CN)=N1 | CC(C)c1c[n-]c(CN)n1 | 246.8 |
| CC(C)C1=C[N]C(F)=N1 | CC(C)c1c[n-]c(F)n1 | 257.4 |
| CC(C)C1=C[N]C(CO)=N1 | CC(C)c1c[n-]c(CO)n1 | 262.9 |
| CC(C)C1=C[N]C(Cl)=N1 | CC(C)c1c[n-]c(Cl)n1 | 271.3 |
| CC(C)C1=C[N]C(S(C)(=O)=O)=N1 | CC(C)c1c[n-]c(S(C)(=O)=O)n1 | 329.6 |